Isomers, computed (isolated molecules, 298.15 K)

**C8H9F3 (±0.9 kJ/mol)**

isomer: ΔH relative to the lowest isomer listed (kJ/mol)
CC#C[C@H]1CC[C@@H]1C(F)(F)F: 0
CC#C[C@H]1CC[C@H]1C(F)(F)F: 8

**C5H7NO3 (±1.7 kJ/mol)**

COC(=O)COCC#N: 0
CC#CCOC[N+](=O)[O-]: 380

**C4H9ClOS (±0.7 kJ/mol)**

C[C@H](Cl)C[S@](C)=O: 0
C[C@H](Cl)C[S@@](C)=O: 0

**C12H13ClF2N2O3S (±4 kJ/mol)**

O=C[C@]1(C(F)F)CCC[C@H]1NS(=O)(=O)c1cc(Cl)ccn1: 0
O=S(=O)(CC#Cc1ncc[nH]1)[C@H]1CCCO[C@@]1(Cl)C(F)F: 161